## Heats of reaction, computed (isolated molecules, 298.15 K, machine-learned potential, ±2 kJ/mol)

reaction: type; ΔH (kJ/mol); ΔG (kJ/mol)
NCc1nc(Br)cs1 + O[N+](=O)[O-] (nitric acid) = NCc1nc(Br)c([N+](=O)[O-])s1 + O (water): nitration of the aromatic ring with nitric acid; -87.2; -81.3
NCc1nc(Br)cs1 + C (methane) = CN (methylamine) + Cc1nc(Br)cs1: exchange of groups with methane; 16.5; 7.4
CC(O)=CC(F)(F)F + Br (hydrogen bromide) = CC(O)C(Br)C(F)(F)F: addition of hydrogen bromide to the C=C bond; -29.5; 16.5
CC(O)=CC(F)(F)F + BrBr (bromine) = CC(O)(Br)C(Br)C(F)(F)F: addition of bromine to the C=C bond; -77.0; -25.7
COC=CC=CSC + ClCl (chlorine) = COC=CC=CSCCl + Cl (hydrogen chloride): chlorination of a saturated carbon; -112.8; -109.0
COC=CC=CSC + [H][H] (hydrogen) = COCCC=CSC: hydrogenation of the C=C bond; -84.2; -51.3
CC1CS1 + OO (hydrogen peroxide) = CC1CS1=O + O (water): oxidation of the sulfur atom with hydrogen peroxide; -208.0; -203.6
CC1CS1 + ClCl (chlorine) = CC1(Cl)CS1 + Cl (hydrogen chloride): chlorination of a saturated carbon; -118.5; -115.9
CC#CC(C)CC=O + [H][H] (hydrogen) = CC=CC(C)CC=O: hydrogenation of the C#C bond to C=C; -161.4; -121.2
CC#CC(C)CC=O + C#N (hydrogen cyanide) = CC#CC(C)CC(O)C#N: addition of hydrogen cyanide to the carbonyl group; -58.2; -11.7
O=C1CC1CO = O=CC1CC1=O + [H][H] (hydrogen): loss of hydrogen from the alcohol; 65.8; 30.7
O=C1CC1CO + CO (methanol) = COC1(O)CC1CO: addition of methanol to the carbonyl group; -98.3; -42.0
O=CCC(=O)OCCO + CN (methylamine) = CN=CCC(=O)OCCO + O (water): imine formation with methylamine; -16.5; -15.1
O=CCC(=O)OCCO + [H][H] (hydrogen) = O=C(CCO)OCCO: hydrogenation of the C=O bond; -81.5; -47.4
CSCC(C)C1CC1 + C (methane) = CC(C)C1CC1 (isopropylcyclopropane) + CSC (dimethyl sulfide): exchange of groups with methane; 14.2; 7.1
CSCC(C)C1CC1 + C (methane) = CC (ethane) + CSCCC1CC1: exchange of groups with methane; 19.8; 14.7